Effects of one substituent (computed, isolated molecules, 298.15 K, ±0.02 eV):

**Bond dissociation enthalpy**

| substituent | molecule | product | bond dissociation enthalpy (eV) |
| --- | --- | --- | --- |
| dimethylamino | CN(C)c1ccccc1C(F)(F)F | CN(C)c1c[c]ccc1C(F)(F)F + [H] | 4.872 |
| tert-butyl | CC(C)(C)c1ccccc1C(F)(F)F | CC(C)(C)c1c[c]ccc1C(F)(F)F + [H] | 4.886 |
| cyclopropyl | FC(F)(F)c1ccccc1C1CC1 | FC(F)(F)c1cc[c]cc1C1CC1 + [H] | 4.892 |
| ethyl | CCc1ccccc1C(F)(F)F | CCc1c[c]ccc1C(F)(F)F + [H] | 4.893 |
| formyl | O=Cc1ccccc1C(F)(F)F | O=Cc1c[c]ccc1C(F)(F)F + [H] | 4.911 |
| chloro | FC(F)(F)c1ccccc1Cl | FC(F)(F)c1cc[c]cc1Cl + [H] | 4.913 |
| fluoro | Fc1ccccc1C(F)(F)F | Fc1c[c]ccc1C(F)(F)F + [H] | 4.916 |
| methoxycarbonyl | COC(=O)c1ccccc1C(F)(F)F | COC(=O)c1c[c]ccc1C(F)(F)F + [H] | 4.918 |
| carboxy | O=C(O)c1ccccc1C(F)(F)F | O=C(O)c1c[c]ccc1C(F)(F)F + [H] | 4.922 |
| methylsulfonyl | CS(=O)(=O)c1ccccc1C(F)(F)F | CS(=O)(=O)c1c[c]ccc1C(F)(F)F + [H] | 4.925 |
| trifluoromethyl | FC(F)(F)c1ccccc1C(F)(F)F | FC(F)(F)c1c[c]ccc1C(F)(F)F + [H] | 4.932 |
| cyano | N#Cc1ccccc1C(F)(F)F | N#Cc1c[c]ccc1C(F)(F)F + [H] | 4.936 |

| substituent | molecule | product | bond dissociation enthalpy (eV) |
| --- | --- | --- | --- |
| methyl | CCC(O)CN=[N+]=[N-] | CCC([O])CN=[N+]=[N-] + [H] | 4.654 |
| H | CC(O)CN=[N+]=[N-] | CC([O])CN=[N+]=[N-] + [H] | 4.664 |
| hydroxymethyl | [N-]=[N+]=NCC(O)CCO | [N-]=[N+]=NCC([O])CCO + [H] | 4.667 |
| ethynyl | C#CCC(O)CN=[N+]=[N-] | C#CCC([O])CN=[N+]=[N-] + [H] | 4.691 |
| acetamido | CC(=O)NCC(O)CN=[N+]=[N-] | CC(=O)NCC([O])CN=[N+]=[N-] + [H] | 4.697 |
| benzyl | [N-]=[N+]=NCC(O)CCc1ccccc1 | [N-]=[N+]=NCC([O])CCc1ccccc1 + [H] | 4.709 |
| carbamoyl | [N-]=[N+]=NCC(O)CC(N)=O | [N-]=[N+]=NCC([O])CC(N)=O + [H] | 4.752 |
| nitro | [N-]=[N+]=NCC(O)C[N+](=O)[O-] | [N-]=[N+]=NCC([O])C[N+](=O)[O-] + [H] | 4.756 |

**Deprotonation enthalpy**

| substituent | molecule | product | deprotonation enthalpy (eV) |
| --- | --- | --- | --- |
| acetyl | CC(=O)C(Nc1ccncc1)C(=O)O | CC(=O)C(Nc1ccncc1)C(=O)[O-] | 13.930 |
| 2-furyl | O=C(O)C(Nc1ccncc1)c1ccco1 | O=C([O-])C(Nc1ccncc1)c1ccco1 | 14.068 |
| methoxy | COC(Nc1ccncc1)C(=O)O | COC(Nc1ccncc1)C(=O)[O-] | 14.103 |
| allyl | C=CCC(Nc1ccncc1)C(=O)O | C=CCC(Nc1ccncc1)C(=O)[O-] | 14.156 |
| methyl | CC(Nc1ccncc1)C(=O)O | CC(Nc1ccncc1)C(=O)[O-] | 14.210 |
| H | O=C(O)CNc1ccncc1 | O=C([O-])CNc1ccncc1 | 14.219 |